**Calculated heats of reaction (gas phase, 298.15 K, machine-learned potential, ±0.8 kcal/mol)**

reaction: type; heat of reaction (kcal/mol); ΔG (kcal/mol); log10 K
methanol, CO + O=C(O)c1cccc(NCBr)c1 → COC(=O)c1cccc(NCBr)c1 + water, O: reverse of the hydrolysis of the C(=O)-O bond; -5.0; -3.7; 2.7
COC(=O)c1ccc([N+](=O)[O-])c(NCBr)c1 + water, O → COC(=O)c1cccc(NCBr)c1 + nitric acid, O[N+](=O)[O-]: reverse of the nitration of the aromatic ring with nitric acid; 29.6; 27.8; -20.4
COC(=O)c1cc(NCBr)ccc1[N+](=O)[O-] + water, O → COC(=O)c1cccc(NCBr)c1 + nitric acid, O[N+](=O)[O-]: reverse of the nitration of the aromatic ring with nitric acid; 24.3; 22.6; -16.6
COC(=O)c1cccc(NCCl)c1 + hydrogen bromide, Br → COC(=O)c1cccc(NCBr)c1 + hydrogen chloride, Cl: reverse of the exchange of bromine for chlorine; -2.6; -2.5; 1.8
methyl formate, COC=O + Cc1cccc(NCBr)c1 → COC(=O)c1cccc(NCBr)c1 + methane, C: reverse of the exchange of groups with methane; -9.8; -6.6; 4.8
COC(=O)c1cccc(NCN)c1 + hydrogen bromide, Br → COC(=O)c1cccc(NCBr)c1 + ammonia, N: reverse of the exchange of bromine for amino; -5.0; -5.3; 3.9
COC(=O)c1cccc(NCBr)c1Cl + hydrogen chloride, Cl → COC(=O)c1cccc(NCBr)c1 + chlorine, ClCl: reverse of the chlorination of the aromatic ring; 24.4; 23.7; -17.4
O=C(OCCl)c1cccc(NCBr)c1 + hydrogen chloride, Cl → COC(=O)c1cccc(NCBr)c1 + chlorine, ClCl: reverse of the chlorination of a saturated carbon; 26.6; 26.2; -19.2
Cc1ccc(Cl)cc1 + OCS → OC(S)c1ccc(Cl)cc1 + methane, C: reverse of the exchange of groups with methane; -4.8; -2.0; 1.4
OC(S)c1ccc(Cl)cc1Cl + hydrogen chloride, Cl → OC(S)c1ccc(Cl)cc1 + chlorine, ClCl: reverse of the chlorination of the aromatic ring; 28.5; 27.8; -20.4
OC(S)c1ccc(Cl)c(Cl)c1 + hydrogen chloride, Cl → OC(S)c1ccc(Cl)cc1 + chlorine, ClCl: reverse of the chlorination of the aromatic ring; 27.2; 26.5; -19.4
O=[N+]([O-])c1cc(Cl)ccc1C(O)S + water, O → OC(S)c1ccc(Cl)cc1 + nitric acid, O[N+](=O)[O-]: reverse of the nitration of the aromatic ring with nitric acid; 24.8; 22.7; -16.7
O=[N+]([O-])c1cc(C(O)S)ccc1Cl + water, O → OC(S)c1ccc(Cl)cc1 + nitric acid, O[N+](=O)[O-]: reverse of the nitration of the aromatic ring with nitric acid; 23.2; 21.7; -15.9
O=C(S)c1ccc(Cl)cc1 + hydrogen, [H][H] → OC(S)c1ccc(Cl)cc1: reverse of the loss of hydrogen from the alcohol; -7.6; 0.9; -0.6
OC(S)(Cl)c1ccc(Cl)cc1 + hydrogen chloride, Cl → OC(S)c1ccc(Cl)cc1 + chlorine, ClCl: reverse of the chlorination of a saturated carbon; 30.1; 29.0; -21.3
CSC1CCC(S(=O)(=O)CCl)C1 + hydrogen chloride, Cl → CSC1CCC(S(C)(=O)=O)C1 + chlorine, ClCl: reverse of the chlorination of a saturated carbon; 22.9; 22.2; -16.3
CSC1CCC(Cl)(S(C)(=O)=O)C1 + hydrogen chloride, Cl → CSC1CCC(S(C)(=O)=O)C1 + chlorine, ClCl: reverse of the chlorination of a saturated carbon; 27.2; 26.4; -19.4
CS(=O)C1CCC(S(C)(=O)=O)C1 + water, O → CSC1CCC(S(C)(=O)=O)C1 + hydrogen peroxide, OO: reverse of the oxidation of the sulfur atom with hydrogen peroxide; 53.3; 51.2; -37.6
CN(C)C(Cl)OCN + hydrogen chloride, Cl → CN(C)COCN + chlorine, ClCl: reverse of the chlorination of a saturated carbon; 37.1; 37.3; -27.3
CN(CCl)COCN + hydrogen chloride, Cl → CN(C)COCN + chlorine, ClCl: reverse of the chlorination of a saturated carbon; 31.8; 32.2; -23.6
acetylene, C#C + COCc1nnc(N)c2nc(C)n(C(N)=O)c12 → C#Cc1nc2c(N)nnc(COC)c2n1C(N)=O + methane, C: reverse of the exchange of groups with methane; -0.1; -0.2; 0.1
C=Cc1nc2c(N)nnc(COC)c2n1C(N)=O → C#Cc1nc2c(N)nnc(COC)c2n1C(N)=O + hydrogen, [H][H]: reverse of the hydrogenation of the C#C bond to C=C; 46.4; 37.4; -27.4
C#Cc1nc2c(N)nnc(C(Cl)OC)c2n1C(N)=O + hydrogen chloride, Cl → C#Cc1nc2c(N)nnc(COC)c2n1C(N)=O + chlorine, ClCl: reverse of the chlorination of a saturated carbon; 30.4; 30.2; -22.1
C#Cc1nc2c(N)nnc(C)c2n1C(N)=O + dimethyl ether, COC → C#Cc1nc2c(N)nnc(COC)c2n1C(N)=O + methane, C: reverse of the exchange of groups with methane; -7.5; -5.0; 3.7
C#Cc1nc2c(N)nnc(COCCl)c2n1C(N)=O + hydrogen chloride, Cl → C#Cc1nc2c(N)nnc(COC)c2n1C(N)=O + chlorine, ClCl: reverse of the chlorination of a saturated carbon; 30.9; 30.5; -22.4
C#Cc1nc2c(N)nnc(COC)c2n1C(=O)O + ammonia, N → C#Cc1nc2c(N)nnc(COC)c2n1C(N)=O + water, O: reverse of the hydrolysis of the C(=O)-N bond; -5.4; -5.7; 4.2
NC(=O)N1CCC(O)(Cl)CC1 + hydrogen chloride, Cl → NC(=O)N1CCC(O)CC1 + chlorine, ClCl: reverse of the chlorination of a saturated carbon; 36.4; 35.3; -25.9
NC(=O)N1CCC(=O)CC1 + hydrogen, [H][H] → NC(=O)N1CCC(O)CC1: reverse of the loss of hydrogen from the alcohol; -15.1; -6.2; 4.5
NC(=O)N1CC=CCC1 + water, O → NC(=O)N1CCC(O)CC1: reverse of the loss of water; -10.8; 0.9; -0.7
NC(=O)N1CCC(O)C(Cl)C1 + hydrogen chloride, Cl → NC(=O)N1CCC(O)CC1 + chlorine, ClCl: reverse of the chlorination of a saturated carbon; 31.8; 31.3; -22.9
ammonia, N + O=C(O)N1CCC(O)CC1 → NC(=O)N1CCC(O)CC1 + water, O: reverse of the hydrolysis of the C(=O)-N bond; 1.8; 1.8; -1.3
CCC(F)(F)F + CS(=O)(=O)COC=O → CS(=O)(=O)COC(=O)CC(F)(F)F + methane, C: reverse of the exchange of groups with methane; -4.4; -1.8; 1.3
O=C(CC(F)(F)F)OCS(=O)(=O)CCl + hydrogen chloride, Cl → CS(=O)(=O)COC(=O)CC(F)(F)F + chlorine, ClCl: reverse of the chlorination of a saturated carbon; 22.4; 21.6; -15.9
CCC(=O)OCS(C)(=O)=O + fluoroform, FC(F)F → CS(=O)(=O)COC(=O)CC(F)(F)F + methane, C: reverse of the exchange of groups with methane; -3.9; -1.5; 1.1
CS(=O)(=O)COC(=O)C(Cl)C(F)(F)F + hydrogen chloride, Cl → CS(=O)(=O)COC(=O)CC(F)(F)F + chlorine, ClCl: reverse of the chlorination of a saturated carbon; 20.2; 19.7; -14.4
CS(=O)(=O)CO + O=C(O)CC(F)(F)F → CS(=O)(=O)COC(=O)CC(F)(F)F + water, O: reverse of the hydrolysis of the C(=O)-O bond; 0.8; 3.0; -2.2
CCc1cc(C(C)C)c(Cl)c(N(C)C)c1 + hydrogen chloride, Cl → CCc1cc(C(C)C)cc(N(C)C)c1 + chlorine, ClCl: reverse of the chlorination of the aromatic ring; 27.2; 25.7; -18.9
ethane, CC + CCc1cc(CC)cc(N(C)C)c1 → CCc1cc(C(C)C)cc(N(C)C)c1 + methane, C: reverse of the exchange of groups with methane; -3.8; -2.5; 1.8
ethane, CC + Cc1cc(C(C)C)cc(N(C)C)c1 → CCc1cc(C(C)C)cc(N(C)C)c1 + methane, C: reverse of the exchange of groups with methane; -2.7; -1.3; 1.0
CCc1cc(N(C)C)cc(C(C)C)c1Cl + hydrogen chloride, Cl → CCc1cc(C(C)C)cc(N(C)C)c1 + chlorine, ClCl: reverse of the chlorination of the aromatic ring; 29.7; 28.6; -20.9
CCc1cc(C(C)C)cc(N(C)CCl)c1 + hydrogen chloride, Cl → CCc1cc(C(C)C)cc(N(C)C)c1 + chlorine, ClCl: reverse of the chlorination of a saturated carbon; 33.7; 32.8; -24.0
CCc1cc(N(C)C)cc(C(C)C)c1[N+](=O)[O-] + water, O → CCc1cc(C(C)C)cc(N(C)C)c1 + nitric acid, O[N+](=O)[O-]: reverse of the nitration of the aromatic ring with nitric acid; 29.0; 27.2; -19.9
CCc1cc(C(C)C)cc(N(C)C)c1[N+](=O)[O-] + water, O → CCc1cc(C(C)C)cc(N(C)C)c1 + nitric acid, O[N+](=O)[O-]: reverse of the nitration of the aromatic ring with nitric acid; 25.9; 24.0; -17.6
CCc1cc(C(C)CCl)cc(N(C)C)c1 + hydrogen chloride, Cl → CCc1cc(C(C)C)cc(N(C)C)c1 + chlorine, ClCl: reverse of the chlorination of a saturated carbon; 29.3; 28.8; -21.1